Electron affinities of radicals (calculated, isolated molecules, 298.15 K, machine-learned potential, ±0.7 kcal/mol):

radical,anion,electron affinity (kcal/mol)
O=C([N]c1cnccn1)c1ccc2ccncc2c1,O=C([N-]c1cnccn1)c1ccc2ccncc2c1,82.4